## Calculated reaction thermochemistry (isolated molecules, 298.15 K, ±4 kJ/mol)

reaction	type	reaction enthalpy (kJ/mol)
COC(=O)c1ccc(NC(C)=O)cc1 + chlorine, ClCl -> COC(=O)c1ccc(NC(=O)CCl)cc1 + hydrogen chloride, Cl	chlorination of a saturated carbon	-112
COC(=O)c1ccc(NC(C)=O)cc1 + water, O -> acetic acid, CC(=O)O + COC(=O)c1ccc(N)cc1	hydrolysis of the C(=O)-N bond	2
COC(=O)c1ccc(NC(C)=O)cc1 + nitric acid, O[N+](=O)[O-] -> COC(=O)c1ccc(NC(C)=O)c([N+](=O)[O-])c1 + water, O	nitration of the aromatic ring with nitric acid	-124
COC(=O)c1ccc(NC(C)=O)cc1 + methane, C -> CC(=O)Nc1ccc(C)cc1 + methyl formate, COC=O	exchange of groups with methane	46
COC(=O)c1ccc(NC(C)=O)cc1 + nitric acid, O[N+](=O)[O-] -> COC(=O)c1ccc(NC(C)=O)cc1[N+](=O)[O-] + water, O	nitration of the aromatic ring with nitric acid	-96
COC(=O)c1ccc(NC(C)=O)cc1 + chlorine, ClCl -> COC(=O)c1ccc(NC(C)=O)c(Cl)c1 + hydrogen chloride, Cl	chlorination of the aromatic ring	-125
COC(=O)c1ccc(NC(C)=O)cc1 + water, O -> CC(=O)Nc1ccc(C(=O)O)cc1 + methanol, CO	hydrolysis of the C(=O)-O bond	20
COC(=O)c1ccc(NC(C)=O)cc1 + chlorine, ClCl -> COC(=O)c1ccc(NC(C)=O)cc1Cl + hydrogen chloride, Cl	chlorination of the aromatic ring	-99